## Calculated geometry (isolated molecules, Å, at the energy minimum)

17
C5H8BrF3
H -0.1481 -0.0943 -1.2945
H 2.3867 0.0307 -1.5776
Br 2.7462 2.0739 -0.2317
C 1.3069 -0.3686 0.2609
C -1.1834 -0.4034 0.5645
C -0.0256 0.1661 -0.2416
F -3.5202 -0.4408 0.8035
F -2.6383 1.3900 0.0885
C 2.4996 0.1597 -0.5052
F -2.7412 -0.3314 -1.2021
H -1.1902 -1.4929 0.5297
H 3.4276 -0.2964 -0.1781
H 1.4291 -0.1413 1.3216
H -0.0333 1.2536 -0.1749
H 1.3200 -1.4588 0.1648
C -2.5221 0.0566 0.0623
H -1.1137 -0.1027 1.6096

Structure: FC(F)(F)CCCCBr

17
C5H8ClF3
F -0.3154 -2.5779 2.5410
F -0.8427 -2.8453 0.4689
H -0.3150 -0.7568 -1.0131
C 0.7502 1.0409 -0.5160
H 0.2352 1.1186 -2.6152
H 1.1554 2.5194 -2.0417
C 0.2058 -0.8221 1.0711
H 1.7453 0.6111 -0.6648
C -0.2362 -0.0651 -0.1724
Cl -1.1285 2.7183 -1.5824
C 0.3914 1.7947 -1.7785
C -0.7341 -1.9326 1.4447
H 0.2686 -0.1550 1.9309
H 1.1871 -1.2743 0.9269
F -1.9690 -1.4828 1.6996
H 0.8276 1.7472 0.3127
H -1.2256 0.3618 -0.0117

Structure: FC(F)(F)CCCCCl

18
C5H9F3S
C -2.6000 -0.7779 -0.5763
F -3.1257 -0.4782 0.6195
H 1.5089 -0.2423 -0.9294
C -1.1120 -0.9688 -0.5045
C -0.3779 0.2711 -0.0158
H 1.7074 2.1016 -0.1144
H 1.3327 -0.8119 0.7178
H -0.9314 -1.8144 0.1589
H -0.5861 1.1058 -0.6874
H 3.6903 0.0922 1.5338
H 1.5162 1.5540 1.5420
H -0.7784 -1.2512 -1.5028
S 3.6696 1.0502 0.6007
F -3.2152 -1.8851 -1.0097
F -2.9387 0.2133 -1.4119
C 1.1251 0.0320 0.0549
C 1.8699 1.2572 0.5558
H -0.7546 0.5524 0.9690

Structure: FC(F)(F)CCCCS